# Computed electron affinities of radicals (gas phase, 298.15 K, ±2 kJ/mol)

radical	anion	electron affinity (kJ/mol)
C[N]C(=O)Cc1ccc(F)cc1	C[N-]C(=O)Cc1ccc(F)cc1	278
CNC(=O)[CH]c1ccc(F)cc1	CNC(=O)[CH-]c1ccc(F)cc1	177